## Computed enthalpies of homolysis (gas phase, 298.15 K, machine-learned potential, ±0.5 kcal/mol)

### C=NOC(=O)CCN

bond	radicals formed	enthalpy of homolysis (kcal/mol)
N-O	C=[N] + NCCC([O])=O	50.2
C-O	C=N[O] + NCC[C]=O	72.5
C-C	C=NO[C]=O + [CH2]CN	93.2
C-C	[CH2]C(=O)ON=C + [CH2]N	80.4
C-N	[CH2]CC(=O)ON=C + [NH2] (amino radical)	87.1
C-H	[CH]=NOC(=O)CCN + [H] (hydrogen atom)	104.6
C-H	C=NOC(=O)[CH]CN + [H] (hydrogen atom)	95.5
C-H	C=NOC(=O)C[CH]N + [H] (hydrogen atom)	92.2
N-H	C=NOC(=O)CC[NH] + [H] (hydrogen atom)	101.2

### C=NOC(=O)CCO

bond	radicals formed	enthalpy of homolysis (kcal/mol)
N-O	C=[N] + [O]C(=O)CCO	51.2
C-O	C=N[O] + O=[C]CCO	73.1
C-C	C=NO[C]=O + [CH2]CO	93.9
C-C	[CH2]C(=O)ON=C + [CH2]O	85.5
C-O	[CH2]CC(=O)ON=C + [OH] (hydroxyl radical)	96.4
C-H	[CH]=NOC(=O)CCO + [H] (hydrogen atom)	104.8
C-H	C=NOC(=O)[CH]CO + [H] (hydrogen atom)	96.5
C-H	C=NOC(=O)C[CH]O + [H] (hydrogen atom)	95.1
O-H	C=NOC(=O)CC[O] + [H] (hydrogen atom)	107.4

### C=NOC(=O)CCc1ccccc1

bond	radicals formed	enthalpy of homolysis (kcal/mol)
N-O	C=[N] + [O]C(=O)CCc1ccccc1	49.7
C-O	C=N[O] + O=[C]CCc1ccccc1	72.0
C-C	C=NO[C]=O + [CH2]Cc1ccccc1	92.2
C-C	[CH2]C(=O)ON=C + [CH2]c1ccccc1 (benzyl radical)	74.4
C-C	[CH2]CC(=O)ON=C + [c]1ccccc1 (phenyl radical)	103.1
C-H	[CH]=NOC(=O)CCc1ccccc1 + [H] (hydrogen atom)	104.6
C-H	C=NOC(=O)[CH]Cc1ccccc1 + [H] (hydrogen atom)	94.1
C-H	C=NOC(=O)C[CH]c1ccccc1 + [H] (hydrogen atom)	89.4
C-H	C=NOC(=O)CCc1[c]cccc1 + [H] (hydrogen atom)	112.2
C-H	C=NOC(=O)CCc1c[c]ccc1 + [H] (hydrogen atom)	112.6
C-H	C=NOC(=O)CCc1cc[c]cc1 + [H] (hydrogen atom)	112.8

### C=NOC(=O)CF

bond	radicals formed	enthalpy of homolysis (kcal/mol)
N-O	C=[N] + [O]C(=O)CF	51.6
C-O	C=N[O] + O=[C]CF	71.5
C-C	C=NO[C]=O + [CH2]F	88.8
C-F	[CH2]C(=O)ON=C + [F] (fluorine atom)	104.5
C-H	[CH]=NOC(=O)CF + [H] (hydrogen atom)	105.7
C-H	C=NOC(=O)[CH]F + [H] (hydrogen atom)	94.1